## Computed conformers of C=Cc1coc(C(C)(C)C)n1 (isolated molecules, atoms numbered as in the SMILES, hydrogens last, from a machine-learned potential, ±0.4 kJ/mol)

{"conformer": "1", "shape": "C1-C2-C3-C4 -180°; O5-C6-C7-C8 180°", "relative_energy_kj_per_mol": 0.00}
{"conformer": "2", "shape": "C1-C2-C3-C4 0°; O5-C6-C7-C8 60°", "relative_energy_kj_per_mol": 7.68}